Conformers, computed (gas phase, atoms numbered as in the SMILES, hydrogens last, ±0.1 kcal/mol)

NC[C@@H]1CC[C@]2(N[C@@H]3CCCCN3)c3nc[nH]c3C[C@@H]2O1:

conformer,shape,energy above the lowest (kcal/mol)
1,H22-N1-C2-C3 -53°; N1-C2-C3-C4 -178°; C5-C6-N7-C8 -82°; C6-N7-C8-C9 51°; hydrogen bond N13-H···N15 2.17 Å,0.00
2,H22-N1-C2-C3 -43°; N1-C2-C3-C4 176°; C5-C6-N7-C8 -63°; C6-N7-C8-C9 -139°; C2 on C3 axial; N7 on C6 axial; C14 on C6 equatorial; C19 on C20 axial; N7 on C8 equatorial,1.38
3,H22-N1-C2-C3 -178°; N1-C2-C3-C4 -175°; C5-C6-N7-C8 -163°; C6-N7-C8-C9 -152°; hydrogen bond N13-H···N15 2.19 Å,1.79
4,H22-N1-C2-C3 -52°; N1-C2-C3-C4 -179°; C5-C6-N7-C8 -76°; C6-N7-C8-C9 -101°,3.15
5,H22-N1-C2-C3 78°; N1-C2-C3-C4 -63°; C5-C6-N7-C8 -66°; C6-N7-C8-C9 -134°,4.56

NC[C@@H]1CC[C@@H]2[C@@H]1CCN[C@H]2[C@@H](O)[C@H]1COCSC1:

conformer,shape,energy above the lowest (kcal/mol)
1,H20-N1-C2-C3 63°; N1-C2-C3-C4 58°; N10-C11-C12-O13 -67°; C11-C12-O13-H38 44°; C11-C12-C14-C15 46°; C5 on C6 equatorial; C3 on C7 equatorial; C12 on C11 equatorial; C12 on C14 axial,0.00
2,H20-N1-C2-C3 63°; N1-C2-C3-C4 -66°; N10-C11-C12-O13 -45°; C11-C12-O13-H38 24°; C11-C12-C14-C15 174°; hydrogen bond O13-H···N10 2.07 Å,2.77
3,H20-N1-C2-C3 -59°; N1-C2-C3-C4 -63°; N10-C11-C12-O13 -45°; C11-C12-O13-H38 25°; C11-C12-C14-C15 173°; hydrogen bond O13-H···N10 2.08 Å,2.86
4,H20-N1-C2-C3 -68°; N1-C2-C3-C4 61°; N10-C11-C12-O13 178°; C11-C12-O13-H38 53°; C11-C12-C14-C15 70°; C5 on C6 equatorial; C3 on C7 equatorial; C12 on C11 equatorial; C12 on C14 axial,3.16
5,H20-N1-C2-C3 -63°; N1-C2-C3-C4 -60°; N10-C11-C12-O13 -49°; C11-C12-O13-H38 43°; C11-C12-C14-C15 -180°; C5 on C6 equatorial; C3 on C7 equatorial; C12 on C11 equatorial; C12 on C14 axial; hydrogen bond O13-H···N10 2.20 Å,3.90

NC[C@@H]1CC[C@@H]2[C@H]1CCN[C@@H]2[C@H](O)[C@@H]1COCSC1:

conformer,shape,energy above the lowest (kcal/mol)
1,H20-N1-C2-C3 -179°; N1-C2-C3-C4 -64°; N10-C11-C12-O13 -51°; C11-C12-O13-H38 30°; C11-C12-C14-C15 -59°; C5 on C6 axial; C3 on C7 equatorial; C12 on C11 equatorial; C12 on C14 equatorial; hydrogen bond O13-H···N10 2.13 Å,0.00
2,H20-N1-C2-C3 -175°; N1-C2-C3-C4 -178°; N10-C11-C12-O13 -52°; C11-C12-O13-H38 38°; C11-C12-C14-C15 -55°; hydrogen bond O13-H···N10 2.12 Å,2.49
3,H20-N1-C2-C3 -179°; N1-C2-C3-C4 -64°; N10-C11-C12-O13 61°; C11-C12-O13-H38 61°; C11-C12-C14-C15 -171°; C5 on C6 axial; C3 on C7 equatorial; C12 on C11 equatorial; C12 on C14 equatorial,4.10
4,H20-N1-C2-C3 59°; N1-C2-C3-C4 -61°; N10-C11-C12-O13 -54°; C11-C12-O13-H38 32°; C11-C12-C14-C15 -58°; hydrogen bond O13-H···N10 2.17 Å,4.45
5,H20-N1-C2-C3 63°; N1-C2-C3-C4 -65°; N10-C11-C12-O13 -172°; C11-C12-O13-H38 -62°; C11-C12-C14-C15 -60°; C5 on C6 axial; C3 on C7 equatorial; C12 on C11 equatorial; C12 on C14 axial,4.72

NC[C@@H]1CC[C@@H]2[C@H]1CCN[C@H]2[C@@H](O)[C@@H]1COCSC1:

conformer,shape,energy above the lowest (kcal/mol)
1,H20-N1-C2-C3 -175°; N1-C2-C3-C4 -179°; N10-C11-C12-O13 -53°; C11-C12-O13-H38 36°; C11-C12-C14-C15 -140°; hydrogen bond O13-H···N10 2.08 Å,0.00
2,H20-N1-C2-C3 -175°; N1-C2-C3-C4 -177°; N10-C11-C12-O13 -71°; C11-C12-O13-H38 49°; C11-C12-C14-C15 177°,1.73
3,H20-N1-C2-C3 57°; N1-C2-C3-C4 -61°; N10-C11-C12-O13 174°; C11-C12-O13-H38 159°; C11-C12-C14-C15 -65°,4.26
4,H20-N1-C2-C3 -175°; N1-C2-C3-C4 -177°; N10-C11-C12-O13 58°; C11-C12-O13-H38 -76°; C11-C12-C14-C15 50°,4.37
5,H20-N1-C2-C3 68°; N1-C2-C3-C4 -179°; N10-C11-C12-O13 -46°; C11-C12-O13-H38 29°; C11-C12-C14-C15 -61°; hydrogen bond O13-H···N10 2.06 Å,4.89

NC[C@@H]1CC[C@@H]2CC[C@@H](C(F)(F)F)C[C@H]2C1:

conformer,shape,energy above the lowest (kcal/mol)
1,H17-N1-C2-C3 66°; N1-C2-C3-C4 -176°; C8-C9-C10-F11 62°; C2 on C3 axial; C7 on C6 equatorial; C14 on C15 equatorial; C5 on C6 equatorial; C10 on C9 equatorial; C16 on C15 equatorial,0.00
2,H17-N1-C2-C3 177°; N1-C2-C3-C4 -61°; C8-C9-C10-F11 -58°; C2 on C3 axial; C7 on C6 equatorial; C14 on C15 equatorial; C5 on C6 equatorial; C10 on C9 equatorial; C16 on C15 equatorial,0.07
3,H17-N1-C2-C3 76°; N1-C2-C3-C4 64°; C8-C9-C10-F11 62°; C2 on C3 axial; C7 on C6 equatorial; C14 on C15 equatorial; C5 on C6 equatorial; C10 on C9 equatorial; C16 on C15 equatorial,2.85
4,H17-N1-C2-C3 174°; N1-C2-C3-C4 -66°; C8-C9-C10-F11 -178°,4.80
5,H17-N1-C2-C3 176°; N1-C2-C3-C4 -177°; C8-C9-C10-F11 -59°,4.91

NC[C@@H]1CC[C@@H]2CC[C@H](C(F)(F)F)C[C@@H]2C1:

conformer,shape,energy above the lowest (kcal/mol)
1,H17-N1-C2-C3 -170°; N1-C2-C3-C4 -62°; C8-C9-C10-F11 -173°; C2 on C3 equatorial; C7 on C6 axial; C14 on C15 equatorial; C5 on C6 equatorial; C10 on C9 axial; C16 on C15 axial,0.00
2,H17-N1-C2-C3 56°; N1-C2-C3-C4 -175°; C8-C9-C10-F11 -51°; C2 on C3 equatorial; C7 on C6 axial; C14 on C15 equatorial; C5 on C6 equatorial; C10 on C9 axial; C16 on C15 axial,0.00
3,H17-N1-C2-C3 -173°; N1-C2-C3-C4 -173°; C8-C9-C10-F11 -51°; C2 on C3 equatorial; C7 on C6 axial; C14 on C15 equatorial; C5 on C6 equatorial; C10 on C9 axial; C16 on C15 axial,0.13
4,H17-N1-C2-C3 -77°; N1-C2-C3-C4 61°; C8-C9-C10-F11 -51°; C2 on C3 equatorial; C7 on C6 axial; C14 on C15 equatorial; C5 on C6 equatorial; C10 on C9 axial; C16 on C15 axial,0.67
5,H17-N1-C2-C3 -74°; N1-C2-C3-C4 -176°; C8-C9-C10-F11 -66°,1.17